Enthalpies of isomers, computed (gas phase, 298.15 K)

C12H13NO3 (±0.3 kcal/mol)

| isomer | ΔH relative to the lowest isomer listed (kcal/mol) |
| --- | --- |
| O=C(CC1CC1)O/N=C\Oc1ccccc1 | 0.0 |
| O=C(CC1CC1)O/N=C/Oc1ccccc1 | 0.6 |

C10H17F3OS (±0.7 kcal/mol)

| isomer | ΔH relative to the lowest isomer listed (kcal/mol) |
| --- | --- |
| CS[C@H]1CCC[C@H](CC(F)(F)F)CCO1 | 11.0 |
| C[C@H]1CSC[C@@H]1C(C)(C)COC(F)(F)F | 0.0 |
| CO[C@H](C)[C@H](C)[C@H]1CCS[C@@H]1C(F)(F)F | 9.4 |